Geometry, computed (isolated molecules, Å, at the energy minimum)

55
C19H32N2O2
H 1.19 0.33 -0.04
H 3.49 0.77 -0.34
C 2.78 0.25 2.20
C 4.06 -0.19 1.48
C -4.02 2.20 -2.53
C 0.39 -2.83 2.14
H 4.87 0.50 1.72
H 2.89 -2.16 0.06
O -2.12 -1.45 0.89
H -1.68 3.02 0.50
C -4.64 3.03 -1.41
C -1.21 -0.87 0.31
H -0.72 -3.48 0.41
H -5.45 2.47 -0.97
H -3.32 4.48 -0.49
H 2.33 -2.15 -2.27
C 1.55 -0.60 1.85
N -3.73 0.60 -0.64
H -2.86 1.04 1.16
H -0.62 0.84 -0.65
H -4.40 0.07 -2.50
H -4.73 2.14 -3.36
C -3.67 0.76 -2.08
H -3.14 2.70 -2.92
O 4.11 -1.13 -2.14
H -4.13 3.43 0.65
H 5.58 -0.01 -1.25
H 2.18 -0.38 -2.29
H 5.35 -1.62 -0.55
C 1.34 -0.69 0.33
H -1.84 2.65 -1.21
H -5.08 3.93 -1.85
H 0.10 -1.68 -1.12
H 0.48 -3.83 2.56
H -3.84 -0.37 -0.38
H 1.03 -3.48 0.19
H 1.68 -1.87 3.58
C 1.61 -1.99 2.49
H 0.67 -0.09 2.27
C 2.71 -1.23 -1.84
H 2.52 -2.51 2.18
C -3.63 3.44 -0.32
C 4.83 -0.75 -0.97
H -0.50 -2.38 2.58
C -2.37 2.60 -0.25
C 3.78 -0.23 -0.01
H -2.70 0.47 -2.50
C 0.19 -2.93 0.63
H 4.37 -1.18 1.82
C 2.63 -1.18 -0.32
H 2.58 1.29 1.93
C -2.61 1.14 0.10
N -1.35 0.42 -0.10
C 0.12 -1.55 -0.03
H 2.93 0.23 3.28

Structure: O=C(N[C@H]1CCCCCN1)[C@@H]1CCC[C@H]2CC[C@H]3COC[C@@H]3[C@H]21